# Calculated acidities of O=C(c1nnn(CO)n1)C1CCNCN1 (gas phase, 298.15 K, ±3 kJ/mol)

| ion formed | atom | deprotonation enthalpy (kJ/mol) |
| --- | --- | --- |
| O=C(c1nnn(CO)n1)[C-]1CCNCN1 | C | 1473 |
| O=C(c1nnn(CO)n1)C1CCNC[N-]1 | N | 1588 |
| O=C(c1nnn(CO)n1)C1CC[N-]CN1 | N | 1592 |